## Bond dissociation enthalpies, calculated (gas phase, 298.15 K, some bonds left out, ±0.6 kcal/mol)

### CS(=O)(=O)CSC1COC(S(C)(=O)=O)O1

bond: radicals formed | bond dissociation enthalpy (kcal/mol)
C-S: methyl radical ([CH3]) + CS(=O)(=O)C1OCC(SC[S](=O)=O)O1 | 73.2
C-S: C[S](=O)=O + [CH2]SC1COC(S(C)(=O)=O)O1 | 66.0
C-S: [CH2]S(C)(=O)=O + CS(=O)(=O)C1OCC([S])O1 | 78.1
C-S: CS(=O)(=O)C[S] + CS(=O)(=O)C1O[CH]CO1 | 75.2
C-S: CS(=O)(=O)CSC1CO[CH]O1 + C[S](=O)=O | 64.7
C-S: CS(=O)(=O)CSC1COC([S](=O)=O)O1 + methyl radical ([CH3]) | 69.0
C-H: [CH2]S(=O)(=O)CSC1COC(S(C)(=O)=O)O1 + hydrogen atom ([H]) | 104.5
C-H: CS(=O)(=O)[CH]SC1COC(S(C)(=O)=O)O1 + hydrogen atom ([H]) | 94.7
C-H: CS(=O)(=O)CS[C]1COC(S(C)(=O)=O)O1 + hydrogen atom ([H]) | 92.2
C-H: CS(=O)(=O)CSC1[CH]OC(S(C)(=O)=O)O1 + hydrogen atom ([H]) | 96.8
C-H: CS(=O)(=O)CSC1CO[C](S(C)(=O)=O)O1 + hydrogen atom ([H]) | 95.0
C-H: [CH2]S(=O)(=O)C1OCC(SCS(C)(=O)=O)O1 + hydrogen atom ([H]) | 105.1

### NCC1CC([N+](=O)[O-])OC1=O

C-N: amino radical ([NH2]) + [CH2]C1CC([N+](=O)[O-])OC1=O | 88.8
C-C: [CH2]N + O=C1[CH]CC([N+](=O)[O-])O1 | 81.0
N-H: [NH]CC1CC([N+](=O)[O-])OC1=O + hydrogen atom ([H]) | 101.9
C-H: N[CH]C1CC([N+](=O)[O-])OC1=O + hydrogen atom ([H]) | 92.5
C-H: NC[C]1CC([N+](=O)[O-])OC1=O + hydrogen atom ([H]) | 94.3
C-H: NCC1[CH]C([N+](=O)[O-])OC1=O + hydrogen atom ([H]) | 101.3
C-H: NCC1C[C]([N+](=O)[O-])OC1=O + hydrogen atom ([H]) | 96.6
C-N: NCC1C[CH]OC1=O + O=[N+][O-] | 59.7

### COC(=O)C(NC(=O)c1ccccc1)[N+](=O)[O-]

C-O: methyl radical ([CH3]) + [O]C(=O)C(NC(=O)c1ccccc1)[N+](=O)[O-] | 91.8
C-O: methoxy radical (C[O]) + O=[C]C(NC(=O)c1ccccc1)[N+](=O)[O-] | 103.2
C-C: CO[C]=O + O=C(N[CH][N+](=O)[O-])c1ccccc1 | 76.4
C-N: COC(=O)[CH][N+](=O)[O-] + [NH]C(=O)c1ccccc1 | 95.2
C-N: COC(=O)C([NH])[N+](=O)[O-] + O=[C]c1ccccc1 | 97.7
C-C: COC(=O)C(N[C]=O)[N+](=O)[O-] + phenyl radical ([c]1ccccc1) | 104.5
C-H: [CH2]OC(=O)C(NC(=O)c1ccccc1)[N+](=O)[O-] + hydrogen atom ([H]) | 100.5
C-H: COC(=O)[C](NC(=O)c1ccccc1)[N+](=O)[O-] + hydrogen atom ([H]) | 91.3
N-H: COC(=O)C([N]C(=O)c1ccccc1)[N+](=O)[O-] + hydrogen atom ([H]) | 111.3
C-H: COC(=O)C(NC(=O)c1[c]cccc1)[N+](=O)[O-] + hydrogen atom ([H]) | 111.5
C-H: COC(=O)C(NC(=O)c1c[c]ccc1)[N+](=O)[O-] + hydrogen atom ([H]) | 113.1
C-H: COC(=O)C(NC(=O)c1cc[c]cc1)[N+](=O)[O-] + hydrogen atom ([H]) | 113.0
C-N: COC(=O)[CH]NC(=O)c1ccccc1 + O=[N+][O-] | 40.8

### ON=Cc1cnnnc1

N-O: hydroxyl radical ([OH]) + [N]=Cc1cnnnc1 | 64.6
C-C: [CH]=NO + [c]1cnnnc1 | 109.6
O-H: [O]N=Cc1cnnnc1 + hydrogen atom ([H]) | 83.8
C-H: ON=Cc1[c]nnnc1 + hydrogen atom ([H]) | 107.2

### C#Cc1ccnc(C(=O)O)c1

C-C: [C]#C + O=C(O)c1c[c]ccn1 | 138.6
C-C: C#Cc1c[c]ncc1 + O=[C]O | 102.4
C-O: C#Cc1ccnc([C]=O)c1 + hydroxyl radical ([OH]) | 112.8
C-H: [C]#Cc1ccnc(C(=O)O)c1 + hydrogen atom ([H]) | 134.2
C-H: C#Cc1[c]cnc(C(=O)O)c1 + hydrogen atom ([H]) | 115.5
C-H: C#Cc1c[c]nc(C(=O)O)c1 + hydrogen atom ([H]) | 109.5
O-H: C#Cc1ccnc(C([O])=O)c1 + hydrogen atom ([H]) | 112.8
C-H: C#Cc1[c]c(C(=O)O)ncc1 + hydrogen atom ([H]) | 117.1

### CC(O)C(O)c1ccc(N)cc1

C-C: methyl radical ([CH3]) + Nc1ccc(C(O)[CH]O)cc1 | 88.0
C-O: C[CH]C(O)c1ccc(N)cc1 + hydroxyl radical ([OH]) | 98.7
C-C: C[CH]O + Nc1ccc([CH]O)cc1 | 74.8
C-O: CC(O)[CH]c1ccc(N)cc1 + hydroxyl radical ([OH]) | 86.3
C-C: CC(O)[CH]O + Nc1cc[c]cc1 | 102.4
C-N: CC(O)C(O)c1cc[c]cc1 + amino radical ([NH2]) | 104.5
C-H: [CH2]C(O)C(O)c1ccc(N)cc1 + hydrogen atom ([H]) | 102.7
C-H: C[C](O)C(O)c1ccc(N)cc1 + hydrogen atom ([H]) | 94.3
O-H: CC([O])C(O)c1ccc(N)cc1 + hydrogen atom ([H]) | 106.5
C-H: CC(O)[C](O)c1ccc(N)cc1 + hydrogen atom ([H]) | 85.0
O-H: CC(O)C([O])c1ccc(N)cc1 + hydrogen atom ([H]) | 106.5
C-H: CC(O)C(O)c1[c]cc(N)cc1 + hydrogen atom ([H]) | 112.7
C-H: CC(O)C(O)c1c[c]c(N)cc1 + hydrogen atom ([H]) | 113.3
N-H: CC(O)C(O)c1ccc([NH])cc1 + hydrogen atom ([H]) | 91.0

### C=CCC(=O)Nc1cccc(C(=O)O)c1

C-C: vinyl radical ([CH]=C) + [CH2]C(=O)Nc1cccc(C(=O)O)c1 | 97.3
C-C: allyl radical ([CH2]C=C) + O=[C]Nc1cccc(C(=O)O)c1 | 73.9
C-N: C=CC[C]=O + [NH]c1cccc(C(=O)O)c1 | 85.5
C-N: C=CCC([NH])=O + O=C(O)c1c[c]ccc1 | 112.5
C-C: C=CCC(=O)Nc1c[c]ccc1 + O=[C]O | 107.1
C-O: C=CCC(=O)Nc1cccc([C]=O)c1 + hydroxyl radical ([OH]) | 109.7
C-H: [CH]=CCC(=O)Nc1cccc(C(=O)O)c1 + hydrogen atom ([H]) | 111.4
C-H: C=[C]CC(=O)Nc1cccc(C(=O)O)c1 + hydrogen atom ([H]) | 108.3
C-H: C=C[CH]C(=O)Nc1cccc(C(=O)O)c1 + hydrogen atom ([H]) | 83.2
N-H: C=CCC(=O)[N]c1cccc(C(=O)O)c1 + hydrogen atom ([H]) | 99.7
C-H: C=CCC(=O)Nc1[c]ccc(C(=O)O)c1 + hydrogen atom ([H]) | 113.5
C-H: C=CCC(=O)Nc1c[c]cc(C(=O)O)c1 + hydrogen atom ([H]) | 112.9
C-H: C=CCC(=O)Nc1cc[c]c(C(=O)O)c1 + hydrogen atom ([H]) | 114.6
O-H: C=CCC(=O)Nc1cccc(C([O])=O)c1 + hydrogen atom ([H]) | 109.6
C-H: C=CCC(=O)Nc1[c]c(C(=O)O)ccc1 + hydrogen atom ([H]) | 114.6

### CSCNC(=O)c1cccc(C=O)c1

C-S: methyl radical ([CH3]) + O=Cc1cccc(C(=O)NC[S])c1 | 75.2
C-S: C[S] + [CH2]NC(=O)c1cccc(C=O)c1 | 67.1
C-N: [CH2]SC + [NH]C(=O)c1cccc(C=O)c1 | 88.3
C-N: CSC[NH] + O=[C]c1cccc(C=O)c1 | 97.4
C-C: CSCN[C]=O + O=Cc1c[c]ccc1 | 101.5
C-C: CSCNC(=O)c1c[c]ccc1 + formyl radical ([CH]=O) | 99.1
C-H: [CH2]SCNC(=O)c1cccc(C=O)c1 + hydrogen atom ([H]) | 94.6
C-H: CS[CH]NC(=O)c1cccc(C=O)c1 + hydrogen atom ([H]) | 91.1
N-H: CSC[N]C(=O)c1cccc(C=O)c1 + hydrogen atom ([H]) | 106.2
C-H: CSCNC(=O)c1[c]ccc(C=O)c1 + hydrogen atom ([H]) | 111.3
C-H: CSCNC(=O)c1c[c]cc(C=O)c1 + hydrogen atom ([H]) | 113.3
C-H: CSCNC(=O)c1cc[c]c(C=O)c1 + hydrogen atom ([H]) | 113.6
C-H: CSCNC(=O)c1cccc([C]=O)c1 + hydrogen atom ([H]) | 91.3
C-H: CSCNC(=O)c1[c]c(C=O)ccc1 + hydrogen atom ([H]) | 112.9